One bond to hydrogen stretched or pressed: calculated positions (nm) and forces (kJ/mol/nm, ±9); atoms in the order of the SMILES, hydrogens last

| molecule | bond | relaxed length (nm) | length (nm) | force on H, away from its neighbour (kJ/mol/nm) | energy above the relaxed shape (kJ/mol) |
| --- | --- | --- | --- | --- | --- |
| C(=C/Oc1ccccc1)/C[C@@H]1CO1 | C8–H19 | 0.1080 | 0.1297 | -4046 | 53.7 |

**C(=C/Oc1ccccc1)/C[C@@H]1CO1**

Positions:
C1 -0.0844 0.0730 0.1642
C2 -0.0294 -0.0404 0.1219
O3 0.0814 -0.0401 0.0410
C4 0.0964 -0.1452 -0.0459
C5 -0.0108 -0.2189 -0.0948
C6 0.0138 -0.3222 -0.1851
C7 0.1430 -0.3508 -0.2268
C8 0.2492 -0.2750 -0.1778
C9 0.2264 -0.1725 -0.0873
C10 -0.0403 0.2100 0.1229
C11 -0.1572 0.2930 0.0778
C12 -0.1676 0.4351 0.1097
O13 -0.2443 0.3382 0.1821
H14 -0.1662 0.0654 0.2345
H15 -0.0636 -0.1382 0.1535
H16 -0.1118 -0.1952 -0.0650
H17 -0.0694 -0.3796 -0.2233
H18 0.1611 -0.4307 -0.2971
H19 0.3704 -0.3004 -0.2164
H20 0.3074 -0.1129 -0.0476
H21 0.0332 0.2029 0.0426
H22 0.0070 0.2610 0.2071
H23 -0.2101 0.2567 -0.0096
H24 -0.0883 0.4819 0.1668
H25 -0.2255 0.5007 0.0461

Forces:
C1 20 17 -6
C2 -6 -40 13
O3 19 -6 -19
C4 -41 -25 -24
C5 6 -8 -10
C6 32 64 51
C7 181 -80 -91
C8 3369 -733 -1103
C9 249 20 -8
C10 -24 16 -3
C11 24 9 30
C12 -6 -25 15
O13 9 13 -23
H14 -9 -2 5
H15 10 18 -10
H16 -11 5 5
H17 6 -13 -12
H18 -9 -5 -2
H19 -3778 797 1210
H20 -23 -8 -4
H21 -2 -2 6
H22 1 -3 2
H23 -12 -10 -16
H24 2 -3 1
H25 -6 3 -6